# Calculated effects of one substituent (isolated molecules)

## Length of the C-N bond

substituent	molecule	length of the C-N bond (Å)
isopropyl	CC(C)c1cccc(S(=O)(=O)NCC2CC2)c1	1.464
methoxycarbonyl	COC(=O)c1cccc(S(=O)(=O)NCC2CC2)c1	1.464
tert-butyl	CC(C)(C)c1cccc(S(=O)(=O)NCC2CC2)c1	1.465
methylthio	CSc1cccc(S(=O)(=O)NCC2CC2)c1	1.465
methylsulfonyl	CS(=O)(=O)c1cccc(S(=O)(=O)NCC2CC2)c1	1.465

## Length of the C:C bond

substituent	molecule	length of the C:C bond (Å)
ethyl	CCc1csc(C(=O)O)n1	1.369
benzyl	O=C(O)c1nc(Cc2ccccc2)cs1	1.370
hydroxy	O=C(O)c1nc(O)cs1	1.370
acetoxy	CC(=O)Oc1csc(C(=O)O)n1	1.371
vinyl	C=Cc1csc(C(=O)O)n1	1.373

## Length of the C=O bond

substituent	molecule	length of the C=O bond (Å)
fluoro	CN(CF)C(=O)CS	1.216
cyano	CN(CC#N)C(=O)CS	1.219
methoxy	COCN(C)C(=O)CS	1.221
cyclopropyl	CN(CC1CC1)C(=O)CS	1.225
propargyl	C#CCCN(C)C(=O)CS	1.225